Bond lengths and angles of C(=N/[C@H]1CN[C@H]2CCCO[C@@H]12)/c1cn[nH]n1, computed (isolated molecules, atoms numbered as in the SMILES, hydrogens last)

bond: length (Å)
C1=N2: 1.273
N2-C3: 1.450
C3-C4: 1.531
C4-N5: 1.464
N5-C6: 1.470
C6-C7: 1.516
C7-C8: 1.529
C8-C9: 1.538
C9-O10: 1.421
O10-C11: 1.410
C1-C12: 1.467
C12:C13: 1.409
C13:N14: 1.330
N14:N15: 1.324
N15:N16: 1.315
C11-C3: 1.534
N16:C12: 1.341
C11-C6: 1.557

angle: value (degrees)
N2-C1-C12: 130.0
C1-N2-C3: 120.6
N2-C3-C4: 107.5
N2-C3-C11: 110.8
C4-C3-C11: 99.8
C3-C4-N5: 105.2
C4-N5-C6: 105.5
N5-C6-C7: 113.0
N5-C6-C11: 106.8
C7-C6-C11: 109.2
C6-C7-C8: 110.2
C7-C8-C9: 110.3
C8-C9-O10: 111.4
C9-O10-C11: 109.9